## Computed tautomeric equilibria (gas phase, 298.15 K, machine-learned potential, ±0.5 kcal/mol)

tautomer A: tautomer B | ΔH (A to B) (kcal/mol) | ΔG (A to B) (kcal/mol) | B at equilibrium (%)
N=C1C=CC(=C(N)C(O)NCCO)C=C1: Nc1ccc(C(N)C(=O)NCCO)cc1 | -39.7 | -39.4 | >99
N=C1C=CC(C(N)C(O)=NCCO)C=C1: Nc1ccc(C(N)C(=O)NCCO)cc1 | -38.2 | -37.9 | >99
N=C1C=CC(C(N)C(=O)NCCO)C=C1: Nc1ccc(C(N)C(=O)NCCO)cc1 | -24.9 | -24.6 | >99
NC(=C(O)NCCO)c1ccc(N)cc1: Nc1ccc(C(N)C(=O)NCCO)cc1 | -23.4 | -23.4 | >99
C#CC(=N)C(O)OC: C#CC(N)C(=O)OC | -17.1 | -17.3 | >99
C#CC(N)=C(O)OC: C#CC(N)C(=O)OC | -15.8 | -16.0 | >99
C#CC(=N)C(O)OC=C(O)O: C#CC(N)C(=O)OCC(=O)O | -38.2 | -39.2 | >99
C#CC(=N)C(O)OCC(=O)O: C#CC(N)C(=O)OCC(=O)O | -16.6 | -17.4 | >99
C#CC(N)C(=O)OC=C(O)O: C#CC(N)C(=O)OCC(=O)O | -25.6 | -24.9 | >99
C#CC(N)=C(O)OC=C(O)O: C#CC(N)C(=O)OCC(=O)O | -40.7 | -41.1 | >99
C#CC(N)C(=O)OCC(=C)O: C#CC(N)C(=O)OCC(C)=O | -10.0 | -10.8 | >99
C#CC(=N)C(O)OCC(=C)O: C#CC(N)C(=O)OCC(C)=O | -26.0 | -26.9 | >99
C#CC(=N)C(O)OC=C(C)O: C#CC(N)C(=O)OCC(C)=O | -23.4 | -24.3 | >99
C#CC(N)=C(O)OC=C(C)O: C#CC(N)C(=O)OCC(C)=O | -23.2 | -23.4 | >99
C#CC(=N)C(O)OCC(C)C: C#CC(N)C(=O)OCC(C)C | -17.1 | -17.2 | >99
C#CC(N)=C(O)OCC(C)C: C#CC(N)C(=O)OCC(C)C | -18.5 | -18.5 | >99
C#CC(N)=C(O)OCC1CC1: C#CC(N)C(=O)OCC1CC1 | -15.5 | -15.8 | >99
C#CC(=N)C(O)OCC1CC1: C#CC(N)C(=O)OCC1CC1 | -17.1 | -17.5 | >99